# Computed electron affinities of radicals (gas phase, 298.15 K, machine-learned potential, ±1.9 kJ/mol)

radical: anion; electron affinity (kJ/mol)
- CCc1nsc(N[NH])n1: CCc1nsc(N[NH-])n1; 132.3
- CCn1cc([NH])nn1: CCn1cc([NH-])nn1; 134.0
- CCc1nsc([N]N)n1: CCc1nsc([N-]N)n1; 191.1
- CCc1nnc(C[O])s1: CCc1nnc(C[O-])s1; 256.3
- CCC1=NN=C[N]1: CCc1nnc[n-]1; 312.3
- CCc1nsc([O])n1: CCc1nsc([O-])n1; 313.3
- CCc1noc([O])n1: CCc1noc([O-])n1; 326.1